Electron affinities of radicals (computed, isolated molecules, 298.15 K, from a machine-learned potential, ±0.02 eV)

radical: anion; electron affinity (eV)
- [CH2]C(=O)COCC(N)=O: [CH2-]C(=O)COCC(N)=O; 2.717
- CC(=O)[CH]OCC(N)=O: CC(=O)[CH-]OCC(N)=O; 2.298
- CC(=O)CO[CH]C(N)=O: CC(=O)CO[CH-]C(N)=O; 1.595
- CC(=O)COCC([NH])=O: CC(=O)COCC([NH-])=O; 3.421
- [CH2]C(=O)COCCO: [CH2-]C(=O)COCCO; 2.277
- CC(=O)[CH]OCCO: CC(=O)[CH-]OCCO; 2.027
- CC(=O)COCC[O]: CC(=O)COCC[O-]; 2.385
- [CH2]C(=O)COCCc1ccccc1: [CH2-]C(=O)COCCc1ccccc1; 2.134
- CC(=O)[CH]OCCc1ccccc1: CC(=O)[CH-]OCCc1ccccc1; 1.522
- [CH2]C(=O)COCN(C)C: [CH2-]C(=O)COCN(C)C; 2.030
- CC(=O)[CH]OCN(C)C: CC(=O)[CH-]OCN(C)C; 1.371
- [CH2]C(=O)COCNC(C)=O: [CH2-]C(=O)COCNC(C)=O; 2.692
- CC(=O)[CH]OCNC(C)=O: CC(=O)[CH-]OCNC(C)=O; 2.214
- CC(=O)COC[N]C(C)=O: CC(=O)COC[N-]C(C)=O; 3.211
- [CH2]C(=O)NCOCC(C)=O: [CH2-]C(=O)NCOCC(C)=O; 2.047
- [CH2]C(=O)COCO: [CH2-]C(=O)COCO; 2.572
- CC(=O)[CH]OCO: CC(=O)[CH-]OCO; 1.934
- CC(=O)COC[O]: CC(=O)COC[O-]; 2.736
- [CH2]C(=O)COCS: [CH2-]C(=O)COCS; 2.132
- CC(=O)[CH]OCS: CC(=O)[CH-]OCS; 1.675
- CC(=O)COC[S]: CC(=O)COC[S-]; 2.611
- [CH2]C(=O)COCS(C)(=O)=O: [CH2-]C(=O)COCS(C)(=O)=O; 2.646
- CC(=O)[CH]OCS(C)(=O)=O: CC(=O)[CH-]OCS(C)(=O)=O; 2.321
- CC(=O)CO[CH]S(C)(=O)=O: CC(=O)CO[CH-]S(C)(=O)=O; 1.913
- [CH2]S(=O)(=O)COCC(C)=O: [CH2-]S(=O)(=O)COCC(C)=O; 2.453